Calculated binding of pairs of molecules (isolated molecules, best geometry found, against the relaxed molecules far apart, ±0.1 kcal/mol)

pair                       energy gained on contact (kcal/mol)  closest contact
C#CC(=C)C with c1cc[nH]c1  5.1                                  C···H 2.53 Å

21
C#CC(=C)C and c1cc[nH]c1, energy gained on contact 5.1 kcal/mol
C 1.457 -2.698 0.138
C 0.344 -2.232 0.226
C -0.959 -1.647 0.362
C -1.951 -2.036 -0.450
C -1.127 -0.607 1.432
H 2.419 -3.139 0.064
H -1.793 -2.783 -1.212
H -2.937 -1.604 -0.352
H -2.167 -0.294 1.492
H -0.821 -1.004 2.399
H -0.510 0.266 1.219
C -0.007 2.586 -0.871
C 0.990 2.755 0.129
C 1.711 1.587 0.188
N 1.195 0.729 -0.745
C 0.143 1.321 -1.386
H -0.741 3.309 -1.181
H 1.163 3.631 0.730
H 2.540 1.299 0.808
H 1.462 -0.234 -0.846
H -0.410 0.797 -2.145